Computed effects of one substituent (isolated molecules)

**Length of the C-N bond**

| substituent | molecule | length of the C-N bond (Å) |
| --- | --- | --- |
| methylsulfonyl | C=NCS(C)(=O)=O | 1.441 |
| methoxycarbonyl | C=NCC(=O)OC | 1.447 |
| mercapto | C=NCS | 1.448 |
| formyl | C=NCC=O | 1.448 |
| chloromethyl | C=NCCCl | 1.449 |
| H | C=NC | 1.450 |
| cyclobutyl | C=NCC1CCC1 | 1.452 |
| allyl | C=CCCN=C | 1.453 |
| hydroxymethyl | C=NCCO | 1.454 |
| 4-cyanophenyl | C=NCc1ccc(C#N)cc1 | 1.455 |
| 4-(trifluoromethyl)phenyl | C=NCc1ccc(C(F)(F)F)cc1 | 1.455 |
| cyano | C=NCC#N | 1.456 |
| 4-fluorophenyl | C=NCc1ccc(F)cc1 | 1.456 |
| phenyl | C=NCc1ccccc1 | 1.456 |
| vinyl | C=CCN=C | 1.456 |
| 4-methoxyphenyl | C=NCc1ccc(OC)cc1 | 1.457 |
| 4-aminophenyl | C=NCc1ccc(N)cc1 | 1.457 |
| acetamido | C=NCNC(C)=O | 1.459 |
| 2-furyl | C=NCc1ccco1 | 1.460 |
| amino | C=NCN | 1.462 |

**Length of the C=O bond**

| substituent | molecule | length of the C=O bond (Å) |
| --- | --- | --- |
| nitro | CN(C)CC(=O)C[N+](=O)[O-] | 1.206 |
| nitroamino | CN(C)CC(=O)CN[N+](=O)[O-] | 1.206 |
| acetoxy | CC(=O)OCC(=O)CN(C)C | 1.206 |
| ethynyl | C#CCC(=O)CN(C)C | 1.208 |
| methoxycarbonyl | COC(=O)CC(=O)CN(C)C | 1.208 |
| chloro | CN(C)CC(=O)CCl | 1.209 |
| nitrosooxy | CN(C)CC(=O)CON=O | 1.209 |
| fluoro | CN(C)CC(=O)CF | 1.209 |
| mercapto | CN(C)CC(=O)CS | 1.210 |
| vinyl | C=CCC(=O)CN(C)C | 1.210 |
| methylsulfonyl | CN(C)CC(=O)CS(C)(=O)=O | 1.211 |
| phenyl | CN(C)CC(=O)Cc1ccccc1 | 1.211 |
| amino | CN(C)CC(=O)CN | 1.211 |
| H | CC(=O)CN(C)C | 1.211 |
| ethyl | CCCC(=O)CN(C)C | 1.212 |
| tert-butyl | CN(C)CC(=O)CC(C)(C)C | 1.212 |
| acetamido | CC(=O)NCC(=O)CN(C)C | 1.212 |
| cyclopropyl | CN(C)CC(=O)CC1CC1 | 1.212 |
| methylthio | CSCC(=O)CN(C)C | 1.213 |
| hydroxymethyl | CN(C)CC(=O)CCO | 1.213 |

| substituent | molecule | length of the C=O bond (Å) |
| --- | --- | --- |
| nitro | CC(C)c1cccc(C(=O)OC[N+](=O)[O-])c1 | 1.201 |
| fluoro | CC(C)c1cccc(C(=O)OCF)c1 | 1.201 |
| chloro | CC(C)c1cccc(C(=O)OCCl)c1 | 1.202 |
| carboxy | CC(C)c1cccc(C(=O)OCC(=O)O)c1 | 1.205 |
| methoxy | COCOC(=O)c1cccc(C(C)C)c1 | 1.206 |
| aminomethyl | CC(C)c1cccc(C(=O)OCCN)c1 | 1.206 |
| methylthio | CSCOC(=O)c1cccc(C(C)C)c1 | 1.207 |
| ethynyl | C#CCOC(=O)c1cccc(C(C)C)c1 | 1.207 |
| H | COC(=O)c1cccc(C(C)C)c1 | 1.207 |
| vinyl | C=CCOC(=O)c1cccc(C(C)C)c1 | 1.207 |
| ethyl | CCCOC(=O)c1cccc(C(C)C)c1 | 1.207 |
| methyl | CCOC(=O)c1cccc(C(C)C)c1 | 1.207 |
| mercapto | CC(C)c1cccc(C(=O)OCS)c1 | 1.208 |
| cyclopropyl | CC(C)c1cccc(C(=O)OCC2CC2)c1 | 1.208 |
| dimethylamino | CC(C)c1cccc(C(=O)OCN(C)C)c1 | 1.208 |
| amino | CC(C)c1cccc(C(=O)OCN)c1 | 1.211 |
| acetamido | CC(=O)NCOC(=O)c1cccc(C(C)C)c1 | 1.211 |
| carbamoyl | CC(C)c1cccc(C(=O)OCC(N)=O)c1 | 1.212 |
| hydroxy | CC(C)c1cccc(C(=O)OCO)c1 | 1.212 |
| hydroxymethyl | CC(C)c1cccc(C(=O)OCCO)c1 | 1.213 |